## Calculated torsional profiles (isolated molecules, the rest relaxed at each angle, atoms numbered as in the SMILES, hydrogens last, ±0.004 eV)

### C=C(C)C1=CCC[C@@H]1[S@@](C)=O

C7-C8-S9-C10 angle (degrees): relative energy (eV)
-150: 0.098
-120: 0.139
-90: 0.039
-60: 0.000
-30: 0.099
0: 0.192
30: 0.180
60: 0.122
90: 0.102
120: 0.192
150: 0.150
180: 0.078

### C1=CCN(Cc2ccccc2)C=C1

C3-N4-C5-C6 angle (degrees): relative energy (eV)
-150: 0.042
-120: 0.093
-90: 0.038
-60: 0.005
-30: 0.112
0: 0.202
30: 0.112
60: 0.005
90: 0.038
120: 0.093
150: 0.042
180: 0.031

### CC(C)C(Cl)Cl

C1-C2-C4-Cl5 angle (degrees): relative energy (eV)
-150: 0.067
-120: 0.240
-90: 0.141
-60: 0.000
-30: 0.111
0: 0.247
30: 0.111
60: 0.000
90: 0.141
120: 0.240
150: 0.067
180: 0.015

### S=C=NCc1ccccc1

N3-C4-C5-C6 angle (degrees): relative energy (eV)
-150: 0.008
-120: 0.000
-90: 0.004
-60: 0.000
-30: 0.009
0: 0.016
30: 0.009
60: 0.000
90: 0.004
120: 0.000
150: 0.008
180: 0.014

### COc1ccc(C=O)cc1

C1-O2-C3-C4 angle (degrees): relative energy (eV)
-150: 0.061
-120: 0.150
-90: 0.174
-60: 0.149
-30: 0.055
0: 0.000
30: 0.055
60: 0.149
90: 0.174
120: 0.150
150: 0.061
180: 0.004